Computed conformers (gas phase, atoms numbered as in the SMILES, hydrogens last, ±0.004 eV):

NC[C@H]1CC[C@H](CCO)C1:

conformer: shape, ΔE (eV)
1: H11-N1-C2-C3 176°; N1-C2-C3-C4 176°; C5-C6-C7-C8 -180°; C6-C7-C8-O9 -61°; C7-C8-O9-H25 178°, 0.000
2: H11-N1-C2-C3 58°; N1-C2-C3-C4 177°; C5-C6-C7-C8 177°; C6-C7-C8-O9 -62°; C7-C8-O9-H25 179°, 0.012
3: H11-N1-C2-C3 177°; N1-C2-C3-C4 63°; C5-C6-C7-C8 176°; C6-C7-C8-O9 178°; C7-C8-O9-H25 59°, 0.016
4: H11-N1-C2-C3 -178°; N1-C2-C3-C4 59°; C5-C6-C7-C8 179°; C6-C7-C8-O9 -60°; C7-C8-O9-H25 -63°, 0.021
5: H11-N1-C2-C3 59°; N1-C2-C3-C4 61°; C5-C6-C7-C8 176°; C6-C7-C8-O9 -180°; C7-C8-O9-H25 -179°, 0.022

NC[C@H]1CC[C@@H](CCO)C1:

1: H11-N1-C2-C3 -169°; N1-C2-C3-C4 -58°; C5-C6-C7-C8 46°; C6-C7-C8-O9 62°; C7-C8-O9-H25 -74°; hydrogen bond O9-H···N1 1.97 Å, 0.000
2: H11-N1-C2-C3 -177°; N1-C2-C3-C4 177°; C5-C6-C7-C8 -61°; C6-C7-C8-O9 -62°; C7-C8-O9-H25 -180°, 0.086
3: H11-N1-C2-C3 178°; N1-C2-C3-C4 64°; C5-C6-C7-C8 -61°; C6-C7-C8-O9 -61°; C7-C8-O9-H25 -179°, 0.090
4: H11-N1-C2-C3 -59°; N1-C2-C3-C4 178°; C5-C6-C7-C8 179°; C6-C7-C8-O9 60°; C7-C8-O9-H25 178°, 0.094
5: H11-N1-C2-C3 67°; N1-C2-C3-C4 177°; C5-C6-C7-C8 -64°; C6-C7-C8-O9 -179°; C7-C8-O9-H25 -178°, 0.097

NC[C@H]1CC[C@H](CN)C1:

1: H10-N1-C2-C3 178°; N1-C2-C3-C4 64°; C5-C6-C7-N8 64°; C6-C7-N8-H22 -65°, 0.000
2: H10-N1-C2-C3 64°; N1-C2-C3-C4 176°; C5-C6-C7-N8 63°; C6-C7-N8-H22 -65°, 0.005
3: H10-N1-C2-C3 177°; N1-C2-C3-C4 64°; C5-C6-C7-N8 62°; C6-C7-N8-H22 -59°, 0.008
4: H10-N1-C2-C3 -59°; N1-C2-C3-C4 61°; C5-C6-C7-N8 61°; C6-C7-N8-H22 59°, 0.015
5: H10-N1-C2-C3 179°; N1-C2-C3-C4 175°; C5-C6-C7-N8 178°; C6-C7-N8-H22 -67°, 0.016

NC[C@H]1CC[C@@H](CN)C1:

1: H10-N1-C2-C3 179°; N1-C2-C3-C4 64°; C5-C6-C7-N8 -177°; C6-C7-N8-H22 -65°, 0.000
2: H10-N1-C2-C3 59°; N1-C2-C3-C4 62°; C5-C6-C7-N8 -64°; C6-C7-N8-H22 65°, 0.007
3: H10-N1-C2-C3 -64°; N1-C2-C3-C4 179°; C5-C6-C7-N8 -64°; C6-C7-N8-H22 -177°, 0.011
4: H10-N1-C2-C3 58°; N1-C2-C3-C4 62°; C5-C6-C7-N8 -179°; C6-C7-N8-H22 58°, 0.012
5: H10-N1-C2-C3 58°; N1-C2-C3-C4 62°; C5-C6-C7-N8 -62°; C6-C7-N8-H22 59°, 0.014

NC[C@H]1CC[C@H](F)C1:

1: H9-N1-C2-C3 73°; N1-C2-C3-C4 -57°, 0.000
2: H9-N1-C2-C3 178°; N1-C2-C3-C4 -176°, 0.005
3: H9-N1-C2-C3 179°; N1-C2-C3-C4 -179°, 0.012
4: H9-N1-C2-C3 -62°; N1-C2-C3-C4 -62°, 0.045
5: H9-N1-C2-C3 78°; N1-C2-C3-C4 -61°, 0.088

NC[C@H]1CC[C@@H](F)C1:

1: H9-N1-C2-C3 178°; N1-C2-C3-C4 64°, 0.000
2: H9-N1-C2-C3 -60°; N1-C2-C3-C4 61°, 0.012
3: H9-N1-C2-C3 -53°; N1-C2-C3-C4 -60°, 0.021
4: H9-N1-C2-C3 -171°; N1-C2-C3-C4 -52°, 0.035
5: H9-N1-C2-C3 74°; N1-C2-C3-C4 -61°, 0.043